Computed isomers (gas phase, 298.15 K)

C8H15OPS (±0.9 kJ/mol):

isomer: relative enthalpy (kJ/mol)
C=CO[C@H](/C=C/P(C)C)SC: 0.0
C=CO[C@H](/C=C\P(C)C)SC: 3.6

C10H10FNO (±2 kJ/mol):

C/C=N/C(=O)Cc1ccc(F)cc1: 10.2
O=C(CCc1ccccc1)/N=C/F: 0.0

C12H10ClF3O2 (±1.2 kJ/mol):

O=C1[C@H](OC(F)(F)F)CC[C@@H]1c1ccc(Cl)cc1: 2.1
O=C1[C@H](OC(F)(F)F)CC[C@H]1c1ccc(Cl)cc1: 0.0

C6H12BNO5 (±1 kJ/mol):

CO/C(CCC(=O)O)=N\CB(O)O: 5.3
CO/C(CCC(=O)O)=N/CB(O)O: 0.0

C6H10O2S (±1.7 kJ/mol):

C#CC(CS)(OC)OC: 179.3
CSCC(=O)/C=C/CO: 0.0
C[S@](=O)/C=C/C[C@H]1CO1: 166.0

C16H24N2OS3 (±1.3 kJ/mol):

CCO[C@]1(CN[C@@H]2CSCS2)C[C@H](/C=C/c2cccs2)CN1: 12.6
CCO[C@]1(CN[C@@H]2CSCS2)C[C@H](/C=C\c2cccs2)CN1: 15.5
CCO[C@]1(CN[C@H]2CSCS2)C[C@@H](/C=C\c2cccs2)CN1: 0.0
CCO[C@]1(CN[C@H]2CSCS2)C[C@@H](/C=C/c2cccs2)CN1: 5.6